Conformers of CC(=O)N[C@H]1CCC[C@H](/C=C\c2ccccc2)C1 (computed, isolated molecules, atoms numbered as in the SMILES, hydrogens last, from a machine-learned potential, ±0.004 eV)

conformer	shape	energy above the lowest (eV)
1	C1-C2-N4-C5 179°; C2-N4-C5-C6 79°; C8-C9-C10-C11 129°; C10-C11-C12-C13 -137°; N4 on C5 axial; C10 on C9 equatorial	0.000
2	C1-C2-N4-C5 -177°; C2-N4-C5-C6 79°; C8-C9-C10-C11 107°; C10-C11-C12-C13 -41°; N4 on C5 equatorial; C10 on C9 axial	0.066
3	C1-C2-N4-C5 -177°; C2-N4-C5-C6 80°; C8-C9-C10-C11 130°; C10-C11-C12-C13 -141°; N4 on C5 equatorial; C10 on C9 axial	0.070
4	C1-C2-N4-C5 -16°; C2-N4-C5-C6 163°; C8-C9-C10-C11 172°; C10-C11-C12-C13 -22°; N4 on C5 axial; C10 on C9 equatorial	0.105
5	C1-C2-N4-C5 -178°; C2-N4-C5-C6 -63°; C8-C9-C10-C11 -177°; C10-C11-C12-C13 -39°; N4 on C5 equatorial; C10 on C9 axial	0.172